Effects of one substituent, computed (isolated molecules, 298.15 K, machine-learned potential, ±2 kJ/mol):

Bond dissociation enthalpy:

substituent: molecule, product, bond dissociation enthalpy (kJ/mol)
tert-butyl: CC(S)CCC(C)(C)C, C[CH]S + [CH2]CC(C)(C)C, 346
methylthio: CSCCC(C)S, [CH2]CSC + C[CH]S, 346
H: CCC(C)S, [CH2]C + C[CH]S, 347
isopropyl: CC(C)CCC(C)S, [CH2]CC(C)C + C[CH]S, 347
ethyl: CCCCC(C)S, [CH2]CCC + C[CH]S, 348
methylsulfonyl: CC(S)CCS(C)(=O)=O, C[CH]S + [CH2]CS(C)(=O)=O, 348
aminomethyl: CC(S)CCCN, C[CH]S + [CH2]CCN, 348
hydroxymethyl: CC(S)CCCO, C[CH]S + [CH2]CCO, 349
cyclopropyl: CC(S)CCC1CC1, C[CH]S + [CH2]CC1CC1, 349
benzyl: CC(S)CCCc1ccccc1, C[CH]S + [CH2]CCc1ccccc1, 350
dimethylamino: CC(S)CCN(C)C, C[CH]S + [CH2]CN(C)C, 350
amino: CC(S)CCN, C[CH]S + [CH2]CN, 351
methoxy: COCCC(C)S, [CH2]COC + C[CH]S, 352
trifluoromethyl: CC(S)CCC(F)(F)F, C[CH]S + [CH2]CC(F)(F)F, 353
carboxy: CC(S)CCC(=O)O, C[CH]S + [CH2]CC(=O)O, 353
methoxycarbonyl: COC(=O)CCC(C)S, [CH2]CC(=O)OC + C[CH]S, 353
acetyl: CC(=O)CCC(C)S, [CH2]CC(C)=O + C[CH]S, 353
acetoxy: CC(=O)OCCC(C)S, [CH2]COC(C)=O + C[CH]S, 356
cyano: CC(S)CCC#N, C[CH]S + [CH2]CC#N, 357
nitro: CC(S)CC[N+](=O)[O-], C[CH]S + [CH2]C[N+](=O)[O-], 357

trimethylsilyl: C[Si](C)(C)CC(=N)OCC=O, C[Si](C)(C)CC(=N)O[CH]C=O + [H], 365
H: CC(=N)OCC=O, CC(=N)O[CH]C=O + [H], 368
2-thienyl: N=C(Cc1cccs1)OCC=O, N=C(Cc1cccs1)O[CH]C=O + [H], 369
oxiranyl: N=C(CC1CO1)OCC=O, N=C(CC1CO1)O[CH]C=O + [H], 370
cyano: N#CCC(=N)OCC=O, N#CCC(=N)O[CH]C=O + [H], 374
nitro: N=C(C[N+](=O)[O-])OCC=O, N=C(C[N+](=O)[O-])O[CH]C=O + [H], 374

Deprotonation enthalpy:

substituent: molecule, product, deprotonation enthalpy (kJ/mol)
nitro: O=C1CC([N+](=O)[O-])CN1[N+](=O)[O-], O=C1C[C-]([N+](=O)[O-])CN1[N+](=O)[O-], 1395
formyl: O=CC1CC(=O)N([N+](=O)[O-])C1, O=C[C-]1CC(=O)N([N+](=O)[O-])C1, 1430
acetyl: CC(=O)C1CC(=O)N([N+](=O)[O-])C1, CC(=O)[C-]1CC(=O)N([N+](=O)[O-])C1, 1447
methylsulfonyl: CS(=O)(=O)C1CC(=O)N([N+](=O)[O-])C1, CS(=O)(=O)[C-]1CC(=O)N([N+](=O)[O-])C1, 1448
carboxy: O=C(O)C1CC(=O)N([N+](=O)[O-])C1, O=C(O)[C-]1CC(=O)N([N+](=O)[O-])C1, 1449
methoxycarbonyl: COC(=O)C1CC(=O)N([N+](=O)[O-])C1, COC(=O)[C-]1CC(=O)N([N+](=O)[O-])C1, 1463
cyano: N#CC1CC(=O)N([N+](=O)[O-])C1, N#C[C-]1CC(=O)N([N+](=O)[O-])C1, 1464
carbamoyl: NC(=O)C1CC(=O)N([N+](=O)[O-])C1, NC(=O)[C-]1CC(=O)N([N+](=O)[O-])C1, 1477